## Calculated enthalpies of isomers (gas phase, 298.15 K, machine-learned potential, ±0.3 kcal/mol)

### C10H10F3N5O3

isomer: ΔH relative to the lowest isomer listed (kcal/mol)
O=C(NC(=O)n1nnc(C(F)(F)F)n1)[C@H]1O[C@H]2CCC[C@H]21: 1.7
O=C(NC(=O)n1nnc(C(F)(F)F)n1)[C@H]1O[C@@H]2CCC[C@H]21: 32.0
O=C(NC(=O)n1nnc(C(F)(F)F)n1)[C@H]1O[C@@H]2CCC[C@@H]21: 0.0

### C4H11NO2

NCC[C@H](O)CO: 3.4
COC(CN)OC: 21.5
C[C@H](OO)N(C)C: 67.6
NCCCCOO: 66.2
CO[C@H](CN)CO: 17.7
COC[C@H](N)CO: 15.8
C[C@H](O)[C@@H](O)CN: 0.0
OCCNCCO: 14.2
COC(C)(N)OC: 11.5
N[C@H](CO)CCO: 6.0
COOCCCN: 72.5
COCNCCO: 19.7